Conformers, computed (gas phase, atoms numbered as in the SMILES, hydrogens last, ±0.1 kcal/mol)

COC(=O)[C@@H]1CC[C@@H]1c1ccncc1:

| conformer | shape | relative energy (kcal/mol) |
| --- | --- | --- |
| 1 | C1-O2-C3-O4 4°; O2-C3-C5-C6 -161°; C7-C8-C9-C10 -166° | 0.00 |
| 2 | C1-O2-C3-O4 4°; O2-C3-C5-C6 174°; C7-C8-C9-C10 141° | 0.50 |
| 3 | C1-O2-C3-O4 -4°; O2-C3-C5-C6 39°; C7-C8-C9-C10 25° | 0.66 |
| 4 | C1-O2-C3-O4 -3°; O2-C3-C5-C6 13°; C7-C8-C9-C10 174° | 1.22 |

NNc1nnc2c(n1)N[C@@H]1CCSC[C@@H]1C2:

| conformer | shape | relative energy (kcal/mol) |
| --- | --- | --- |
| 1 | H17-N1-N2-C3 29°; N1-N2-C3-N4 15°; N9 on C10 equatorial; C16 on C15 axial | 0.00 |
| 2 | H17-N1-N2-C3 -31°; N1-N2-C3-N4 -16°; N9 on C10 equatorial; C16 on C15 axial | 0.06 |
| 3 | H17-N1-N2-C3 81°; N1-N2-C3-N4 162°; N9 on C10 equatorial; C16 on C15 axial | 0.82 |

NNc1nnc2c(n1)N[C@@H]1CCSC[C@H]1C2:

| conformer | shape | relative energy (kcal/mol) |
| --- | --- | --- |
| 1 | H17-N1-N2-C3 -82°; N1-N2-C3-N4 16°; N9 on C10 equatorial; C16 on C15 equatorial | 0.00 |
| 2 | H17-N1-N2-C3 -33°; N1-N2-C3-N4 163°; N9 on C10 equatorial; C16 on C15 equatorial | 0.85 |
| 3 | H17-N1-N2-C3 -29°; N1-N2-C3-N4 -15° | 5.67 |

C=C[C@@H](CF)CCCO:

| conformer | shape | relative energy (kcal/mol) |
| --- | --- | --- |
| 1 | C1-C2-C3-C4 120°; C2-C3-C4-F5 -62°; C2-C3-C6-C7 66°; C3-C6-C7-C8 179°; C6-C7-C8-O9 -62° | 0.00 |
| 2 | C1-C2-C3-C4 114°; C2-C3-C4-F5 -179°; C2-C3-C6-C7 65°; C3-C6-C7-C8 177°; C6-C7-C8-O9 177° | 0.01 |
| 3 | C1-C2-C3-C4 113°; C2-C3-C4-F5 -178°; C2-C3-C6-C7 63°; C3-C6-C7-C8 60°; C6-C7-C8-O9 59° | 0.03 |
| 4 | C1-C2-C3-C4 117°; C2-C3-C4-F5 -62°; C2-C3-C6-C7 65°; C3-C6-C7-C8 -177°; C6-C7-C8-O9 62° | 0.28 |
| 5 | C1-C2-C3-C4 124°; C2-C3-C4-F5 63°; C2-C3-C6-C7 65°; C3-C6-C7-C8 77°; C6-C7-C8-O9 -67° | 0.52 |

CC[C@@H](F)c1ccc(C(F)(F)F)cc1:

| conformer | shape | relative energy (kcal/mol) |
| --- | --- | --- |
| 1 | C1-C2-C3-F4 61°; C2-C3-C5-C6 -99°; C7-C8-C9-F10 -150° | 0.00 |
| 2 | C1-C2-C3-F4 175°; C2-C3-C5-C6 98°; C7-C8-C9-F10 -153° | 0.14 |

C=Cc1ncc(S[C@@H]2CCN(B(O)O)[C@@H]([C@@H]([C@@H](C)O)[N+](=O)[O-])S2)[nH]1:

| conformer | shape | relative energy (kcal/mol) |
| --- | --- | --- |
| 1 | C1-C2-C3-N4 -179°; C5-C6-S7-C8 119°; C6-S7-C8-C9 -153°; C10-N11-B12-O13 11°; N11-B12-O13-H34 -175°; S7 on C8 equatorial; B12 on N11 equatorial; C16 on C15 axial; hydrogen bond O19-H···O22 2.08 Å | 0.00 |
| 2 | C1-C2-C3-N4 1°; C5-C6-S7-C8 -102°; C6-S7-C8-C9 50°; C10-N11-B12-O13 -172°; N11-B12-O13-H34 177°; hydrogen bond O19-H···O22 2.13 Å | 3.49 |
| 3 | C1-C2-C3-N4 0°; C5-C6-S7-C8 -98°; C6-S7-C8-C9 176°; C10-N11-B12-O13 6°; N11-B12-O13-H34 -180°; hydrogen bond O19-H···O21 2.23 Å | 4.54 |
| 4 | C1-C2-C3-N4 179°; C5-C6-S7-C8 -87°; C6-S7-C8-C9 -172°; C10-N11-B12-O13 2°; N11-B12-O13-H34 175° | 5.53 |